# Calculated enthalpies of isomers (isolated molecules, 298.15 K, ±0.3 kcal/mol)

## C16H23F2NO3

{"isomer": "C[C@H](O[C@@H](CCO)Cc1cncc(C(F)F)c1)[C@@H]1CCCO1", "enthalpy_above_the_lowest_of_these_kcal_per_mol": 0.0}
{"isomer": "C[C@H](O[C@H](CCO)Cc1cncc(C(F)F)c1)[C@H]1CCCO1", "enthalpy_above_the_lowest_of_these_kcal_per_mol": 0.9}
{"isomer": "C[C@H](O[C@@H](CCO)Cc1cncc(C(F)F)c1)[C@H]1CCCO1", "enthalpy_above_the_lowest_of_these_kcal_per_mol": 1.6}

## C4H7ClO2

{"isomer": "COC(=O)[C@H](C)Cl", "enthalpy_above_the_lowest_of_these_kcal_per_mol": 0.0}
{"isomer": "O[C@H]1C[C@H](Cl)CO1", "enthalpy_above_the_lowest_of_these_kcal_per_mol": 8.2}
{"isomer": "O[C@H]1CO[C@@H](Cl)C1", "enthalpy_above_the_lowest_of_these_kcal_per_mol": 11.1}
{"isomer": "CC(=O)COCCl", "enthalpy_above_the_lowest_of_these_kcal_per_mol": 16.6}
{"isomer": "O=CCOCCCl", "enthalpy_above_the_lowest_of_these_kcal_per_mol": 26.0}

## C18H24N2O4

{"isomer": "CC[C@H](CC(N)=O)[C@]1(C(=O)c2cccc(C(N)=O)c2)CCCCO1", "enthalpy_above_the_lowest_of_these_kcal_per_mol": 0.0}
{"isomer": "CC[C@H](CC(N)=O)[C@@]1(C(=O)c2cccc(C(N)=O)c2)CCCCO1", "enthalpy_above_the_lowest_of_these_kcal_per_mol": 1.5}

## C18H27N3O2

{"isomer": "CNC#C[C@H]1CC[C@H](Oc2cc(C)ccc2C)[C@](CN)(CO)N1", "enthalpy_above_the_lowest_of_these_kcal_per_mol": 0.0}
{"isomer": "CNC#C[C@H]1CC[C@@H](Oc2cc(C)ccc2C)[C@@](CN)(CO)N1", "enthalpy_above_the_lowest_of_these_kcal_per_mol": 1.1}
{"isomer": "CNC#C[C@H]1CC[C@H](Oc2cc(C)ccc2C)[C@@](CN)(CO)N1", "enthalpy_above_the_lowest_of_these_kcal_per_mol": 3.1}
{"isomer": "CNC#C[C@H]1CC[C@@H](Oc2cc(C)ccc2C)[C@](CN)(CO)N1", "enthalpy_above_the_lowest_of_these_kcal_per_mol": 3.4}